## Effects of one substituent (computed, isolated molecules, 298.15 K, ±0.5 kcal/mol)

### Bond dissociation enthalpy

| substituent | molecule | product | bond dissociation enthalpy (kcal/mol) |
| --- | --- | --- | --- |
| aminomethyl | NCCC(CC=O)B(O)O | [CH2]C(CCN)B(O)O + [CH]=O | 83.2 |
| vinyl | C=CCC(CC=O)B(O)O | [CH2]C(CC=C)B(O)O + [CH]=O | 84.2 |
| carboxymethyl | O=CCC(CCC(=O)O)B(O)O | [CH]=O + [CH2]C(CCC(=O)O)B(O)O | 84.4 |
| acetoxy | CC(=O)OCC(CC=O)B(O)O | [CH2]C(COC(C)=O)B(O)O + [CH]=O | 84.4 |
| 4-(trifluoromethyl)phenyl | O=CCC(Cc1ccc(C(F)(F)F)cc1)B(O)O | [CH]=O + [CH2]C(Cc1ccc(C(F)(F)F)cc1)B(O)O | 84.6 |
| hydroxymethyl | O=CCC(CCO)B(O)O | [CH]=O + [CH2]C(CCO)B(O)O | 84.9 |
| H | CC(CC=O)B(O)O | [CH2]C(C)B(O)O + [CH]=O | 85.0 |
| dimethylphosphino | CP(C)CC(CC=O)B(O)O | [CH2]C(CP(C)C)B(O)O + [CH]=O | 85.1 |

| substituent | molecule | product | bond dissociation enthalpy (kcal/mol) |
| --- | --- | --- | --- |
| phenyl | NC(=O)CC(O)c1ccccc1 | [CH2]C(N)=O + O[CH]c1ccccc1 | 74.9 |
| 4-fluorophenyl | NC(=O)CC(O)c1ccc(F)cc1 | [CH2]C(N)=O + O[CH]c1ccc(F)cc1 | 75.3 |
| chloromethyl | NC(=O)CC(O)CCl | [CH2]C(N)=O + O[CH]CCl | 85.2 |
| methoxymethyl | COCC(O)CC(N)=O | COC[CH]O + [CH2]C(N)=O | 85.5 |
| carboxymethyl | NC(=O)CC(O)CC(=O)O | [CH2]C(N)=O + O=C(O)C[CH]O | 85.5 |
| H | NC(=O)CCO | [CH2]C(N)=O + [CH2]O | 86.3 |
| methyl | CC(O)CC(N)=O | C[CH]O + [CH2]C(N)=O | 86.4 |
| amino | NC(=O)CC(N)O | [CH2]C(N)=O + N[CH]O | 86.8 |
| fluoro | NC(=O)CC(O)F | [CH2]C(N)=O + O[CH]F | 91.5 |

### Proton affinity

| substituent | molecule | product | proton affinity (kcal/mol) |
| --- | --- | --- | --- |
| nitro | CC(C)(C)COC(=O)C(N)[N+](=O)[O-] | CC(C)(C)COC(=O)C([NH3+])[N+](=O)[O-] | 202.8 |
| cyano | CC(C)(C)COC(=O)C(N)C#N | CC(C)(C)COC(=O)C([NH3+])C#N | 205.6 |
| bromo | CC(C)(C)COC(=O)C(N)Br | CC(C)(C)COC(=O)C([NH3+])Br | 207.0 |
| trifluoromethyl | CC(C)(C)COC(=O)C(N)C(F)(F)F | CC(C)(C)COC(=O)C([NH3+])C(F)(F)F | 208.9 |
| methylsulfonyl | CC(C)(C)COC(=O)C(N)S(C)(=O)=O | CC(C)(C)COC(=O)C([NH3+])S(C)(=O)=O | 211.9 |
| hydroxy | CC(C)(C)COC(=O)C(N)O | CC(C)(C)COC(=O)C([NH3+])O | 214.1 |
| acetoxy | CC(=O)OC(N)C(=O)OCC(C)(C)C | CC(=O)OC([NH3+])C(=O)OCC(C)(C)C | 217.3 |
| ethynyl | C#CC(N)C(=O)OCC(C)(C)C | C#CC([NH3+])C(=O)OCC(C)(C)C | 217.9 |
| carboxy | CC(C)(C)COC(=O)C(N)C(=O)O | CC(C)(C)COC(=O)C([NH3+])C(=O)O | 218.0 |
| H | CC(C)(C)COC(=O)CN | CC(C)(C)COC(=O)C[NH3+] | 218.2 |
| methylthio | CSC(N)C(=O)OCC(C)(C)C | CSC([NH3+])C(=O)OCC(C)(C)C | 218.4 |
| formyl | CC(C)(C)COC(=O)C(N)C=O | CC(C)(C)COC(=O)C([NH3+])C=O | 218.7 |
| vinyl | C=CC(N)C(=O)OCC(C)(C)C | C=CC([NH3+])C(=O)OCC(C)(C)C | 221.2 |
| methoxycarbonyl | COC(=O)C(N)C(=O)OCC(C)(C)C | COC(=O)C([NH3+])C(=O)OCC(C)(C)C | 222.7 |
| hydroxymethyl | CC(C)(C)COC(=O)C(N)CO | CC(C)(C)COC(=O)C([NH3+])CO | 223.1 |
| acetyl | CC(=O)C(N)C(=O)OCC(C)(C)C | CC(=O)C([NH3+])C(=O)OCC(C)(C)C | 223.5 |
| carbamoyl | CC(C)(C)COC(=O)C(N)C(N)=O | CC(C)(C)COC(=O)C([NH3+])C(N)=O | 224.1 |
| isopropyl | CC(C)C(N)C(=O)OCC(C)(C)C | CC(C)C([NH3+])C(=O)OCC(C)(C)C | 224.1 |
| tert-butyl | CC(C)(C)COC(=O)C(N)C(C)(C)C | CC(C)(C)COC(=O)C([NH3+])C(C)(C)C | 224.2 |
| aminomethyl | CC(C)(C)COC(=O)C(N)CN | CC(C)(C)COC(=O)C([NH3+])CN | 229.6 |